**Isomers of C11H10F2N2O4, calculated (gas phase, 298.15 K, ±1.2 kJ/mol)**

isomer,enthalpy above the lowest of these (kJ/mol)
COC(=O)c1cc(/C=N/O)ccc1N(C=O)C(F)F,0
COC(=O)c1cc(/C=N\O)ccc1N(C=O)C(F)F,10